Computed conformers of COC(=O)c1cc(CO)cc(S)n1 (gas phase, atoms numbered as in the SMILES, hydrogens last, machine-learned potential, ±0.1 kcal/mol)

conformer: shape, relative energy (kcal/mol)
1: C1-O2-C3-O4 0°; O2-C3-C5-C6 -178°; C6-C7-C8-O9 -161°; C7-C8-O9-H20 69°; C10-C11-S12-H22 180°, 0.00
2: C1-O2-C3-O4 0°; O2-C3-C5-C6 179°; C6-C7-C8-O9 179°; C7-C8-O9-H20 179°; C10-C11-S12-H22 -179°, 0.09
3: C1-O2-C3-O4 0°; O2-C3-C5-C6 179°; C6-C7-C8-O9 -1°; C7-C8-O9-H20 180°; C10-C11-S12-H22 180°, 1.02
4: C1-O2-C3-O4 0°; O2-C3-C5-C6 -1°; C6-C7-C8-O9 161°; C7-C8-O9-H20 -67°; C10-C11-S12-H22 -179°, 1.20
5: C1-O2-C3-O4 0°; O2-C3-C5-C6 -3°; C6-C7-C8-O9 -32°; C7-C8-O9-H20 -64°; C10-C11-S12-H22 -179°, 1.41